Computed geometry (gas phase, Å, at the energy minimum)

26
C9H14O3
H -1.113 -2.206 -1.532
H -1.497 2.393 -2.155
C 2.689 -1.640 2.210
O -2.743 0.018 -3.485
C 1.345 0.222 1.216
C -2.088 1.555 -1.783
C -0.583 -1.271 -1.428
H 3.045 -0.802 0.312
H -0.078 -1.695 0.590
H 2.085 -1.633 3.105
O 0.606 0.180 -0.006
H -3.136 1.836 -1.755
C -0.554 -0.336 -2.602
H 0.079 2.038 2.571
H 1.755 1.237 1.213
H 0.246 0.393 -2.467
H -1.129 1.095 1.668
H -1.718 1.321 -0.786
C -0.031 -1.008 -0.244
H -0.397 -0.888 -3.526
H 3.499 -2.351 2.144
C -0.420 1.069 2.495
O 0.530 0.030 2.321
C 2.442 -0.798 1.212
H -0.947 0.858 3.419
C -1.888 0.383 -2.709

Structure: C=C[C@H](OC)O/C=C\CC(C)=O